Calculated addition of methanol to the carbonyl group with CO by substituent (gas phase, 298.15 K, machine-learned potential, ±0.9 kcal/mol)

| substituent | molecule | product | reaction enthalpy (kcal/mol) |
| --- | --- | --- | --- |
| ethyl | CCCC(=O)c1cccc(-c2ccccc2)c1 | CCCC(O)(OC)c1cccc(-c2ccccc2)c1 | -7.4 |
| methylthio | CSCC(=O)c1cccc(-c2ccccc2)c1 | COC(O)(CSC)c1cccc(-c2ccccc2)c1 | -10.0 |
| methyl | CCC(=O)c1cccc(-c2ccccc2)c1 | CCC(O)(OC)c1cccc(-c2ccccc2)c1 | -6.9 |
| amino | NCC(=O)c1cccc(-c2ccccc2)c1 | COC(O)(CN)c1cccc(-c2ccccc2)c1 | -11.4 |
| aminomethyl | NCCC(=O)c1cccc(-c2ccccc2)c1 | COC(O)(CCN)c1cccc(-c2ccccc2)c1 | -5.5 |